Relaxed molecules: calculated positions (Å); atoms in no particular order

24
C8H14N2
H -4.500 0.717 -3.250
H 1.111 0.943 3.268
H 3.012 -1.001 1.827
C -1.300 0.196 -2.611
C 1.479 -0.812 -0.369
C -2.545 1.014 -2.711
H 2.347 -1.455 -0.463
H -0.832 0.689 -0.636
C 0.665 -0.686 -1.438
H -2.420 1.768 -3.492
C 2.001 0.303 3.279
C 2.159 -0.341 1.941
H -2.701 1.548 -1.767
H -3.872 -0.501 -2.375
C -0.537 0.119 -1.510
H 0.452 0.481 1.063
N 1.986 -0.722 4.324
H 2.860 0.949 3.474
H 0.921 -1.233 -2.338
N -3.667 0.163 -3.109
H -1.033 -0.379 -3.492
C 1.308 -0.170 0.920
H 1.159 -1.296 4.229
H 1.949 -0.295 5.239

SMILES: NC/C=C/C=C\C=C\CN

24
C8H12N2OSi
H -4.645 0.806 -1.373
H -3.140 -0.136 1.144
C -0.841 -1.120 1.068
H 0.939 -1.643 2.062
C 2.196 0.510 1.103
H -3.227 -1.133 -1.676
H -0.485 0.616 0.066
H 2.721 0.510 -2.651
C 1.746 -0.478 -1.011
C 1.550 -0.481 0.368
N 3.179 1.448 -0.881
C 0.644 -1.478 1.026
C 2.993 1.438 0.441
C 2.558 0.495 -1.581
O -1.642 -1.882 1.582
H 2.087 0.557 2.177
H -2.406 1.057 -2.222
Si -3.264 0.290 -1.294
H 3.505 2.210 0.998
C -2.583 0.491 0.450
H 0.702 -2.444 0.523
H -2.668 1.523 0.794
N -1.193 0.066 0.520
H 1.275 -1.225 -1.637

SMILES: O=C(Cc1ccncc1)NC[SiH3]